# Geometry (computed, isolated molecules, Å, at the energy minimum)

## FCCSCC1CCC1, C7H13FS

22
FCCSCC1CCC1 C7H13FS
F 2.76 -0.54 3.31
H -2.70 -0.53 -0.72
H -0.88 -1.74 -2.86
H 0.85 0.05 3.07
C -0.60 0.69 0.50
C -1.81 -1.09 -0.99
S 0.86 1.74 0.66
H -1.13 1.23 -2.11
H 0.37 0.43 -2.61
H 0.31 -0.96 -0.55
H 2.04 1.34 3.36
H -0.78 0.16 1.45
H -1.89 -2.10 -0.60
C 1.86 0.40 2.83
H 1.96 -0.39 0.84
H -2.29 -0.72 -3.18
C -0.57 0.29 -2.09
C 2.05 0.57 1.34
C -0.54 -0.28 -0.66
C -1.47 -0.90 -2.49
H -1.43 1.38 0.36
H 3.04 0.97 1.14

Rotational constants (GHz): 2.692, 0.579, 0.527

## CC(C)(C)c1cc2c(nn1)[C@H](NC(=O)[C@@]13CCS[C@@H]1OCS3)CC2, C17H23N3O2S2

47
CC(C)(C)c1cc2c(nn1)[C@H](NC(=O)[C@@]13CCS[C@@H]1OCS3)CC2 C17H23N3O2S2
C 0.54 0.95 -0.38
N 1.03 -0.66 1.38
C 1.44 0.59 0.77
H 2.47 0.49 0.41
H -3.17 0.44 -3.18
C 1.10 3.00 0.68
H 1.80 -5.27 3.77
C 1.46 -2.69 2.65
H -0.05 -5.19 1.40
H -1.14 0.61 -4.71
H -3.95 1.74 -4.11
C 1.85 -1.26 2.27
C -1.94 2.20 -3.47
H 1.94 -2.36 4.71
H -2.62 4.12 -2.70
H 0.39 -1.23 0.85
C -1.30 1.68 -4.77
H -0.66 3.85 -1.57
H 0.46 1.72 2.31
H 2.05 3.39 0.30
C 0.35 2.33 -0.44
C -2.15 3.71 -3.59
C -0.46 2.80 -1.45
H -2.80 3.91 -4.44
C -1.02 1.84 -2.31
O 2.82 -0.72 2.76
O -0.60 -3.20 1.51
C 2.11 -3.13 3.95
H -0.34 2.17 -4.94
S -0.33 -4.17 4.05
C -3.29 1.52 -3.27
H 0.55 3.83 1.12
N -0.03 0.07 -1.18
H -3.77 1.88 -2.36
H -0.02 -4.24 -0.13
H -0.57 -1.97 3.09
C -0.07 -2.89 2.78
S 1.92 -3.79 1.26
H 2.21 1.96 2.29
H -1.21 4.24 -3.76
C 1.44 -4.43 4.36
C 0.17 -4.22 0.94
C 1.34 1.83 1.66
H 3.19 -3.24 3.84
H 1.57 -4.65 5.42
H -1.95 1.90 -5.61
N -0.82 0.53 -2.16

Rotational constants (GHz): 0.442, 0.099, 0.089

## CC(C)(C)/C(=C/[C@H]1CO1)C1CC1, C11H18O

30
CC(C)(C)/C(=C/[C@H]1CO1)C1CC1 C11H18O
C 0.71 -0.95 2.21
H -1.38 -0.87 1.57
H -0.91 -0.01 -2.75
C 1.22 -1.91 -0.82
H 2.10 -1.26 -0.84
H 0.34 4.35 1.24
C -0.23 1.31 -0.41
H 1.20 -2.43 0.13
H 0.86 0.06 -2.67
O -0.97 3.64 -0.27
C -0.01 -0.58 -2.50
H -0.06 1.58 -1.44
C -0.53 2.48 0.45
H 0.06 -1.42 -3.19
C -0.06 -1.10 -1.07
C -1.26 -2.05 -0.95
H -1.09 2.30 1.35
H -0.49 0.48 3.43
H -1.31 -2.52 0.03
H 1.69 -0.94 1.77
H -1.17 -2.85 -1.69
H 0.74 1.25 2.33
H 1.15 3.69 -0.28
H 0.50 -1.79 2.86
H -2.19 -1.52 -1.13
C -0.43 -0.39 1.38
C 0.12 0.39 2.54
C 0.29 3.69 0.38
C -0.22 0.02 -0.04
H 1.34 -2.66 -1.61

Rotational constants (GHz): 1.228, 0.670, 0.503

## CC(C)(C)/C(=C\[C@H]1CO1)C1CC1, C11H18O

30
CC(C)(C)/C(=C\[C@H]1CO1)C1CC1 C11H18O
H -2.20 2.20 -0.63
H -1.08 -2.31 0.36
O -3.09 -1.78 0.65
H 2.58 1.08 0.49
H 0.71 2.39 0.41
H 0.11 -1.97 -1.30
H -1.28 3.70 -0.15
H 1.60 -0.68 1.96
H 0.71 -2.04 1.29
C -1.24 2.69 -0.53
C -0.13 0.40 0.10
H 0.45 3.17 -1.91
H -2.44 -2.84 2.37
H -2.13 0.57 0.68
H 2.41 -1.83 0.90
C 2.36 0.47 -0.38
C -1.30 -0.11 0.51
C 1.14 -0.43 -0.14
C 1.47 -1.30 1.08
H 1.86 -1.89 -1.56
H -0.48 1.65 -2.33
H 3.23 -0.16 -0.57
C -1.68 -1.51 0.77
C -0.21 2.38 -1.58
C -2.50 -1.85 1.94
C 0.96 -1.30 -1.39
H 0.79 -0.67 -2.27
C -0.05 1.87 -0.16
H 2.22 1.13 -1.24
H -2.79 -1.05 2.62

Rotational constants (GHz): 1.137, 0.712, 0.513

## O=N[C@H](COC(F)(F)F)OC(F)(F)F, C4H3F6NO3

17
O=N[C@H](COC(F)(F)F)OC(F)(F)F C4H3F6NO3
C 0.51 -0.54 -0.31
O -1.17 0.27 1.22
F 1.22 0.30 -2.78
C -0.30 -0.83 0.93
F -0.84 0.17 -3.41
O 1.53 -2.26 -1.41
F -0.24 1.63 -1.95
F -0.57 0.53 3.35
F -1.56 2.11 2.27
H 0.35 -1.06 1.76
H -0.95 -1.68 0.73
H 1.07 0.39 -0.21
N 1.56 -1.63 -0.39
O -0.34 -0.52 -1.42
F 0.49 1.62 1.84
C -0.05 0.38 -2.38
C -0.71 1.12 2.16

Rotational constants (GHz): 1.123, 0.410, 0.342